Calculated reaction energies (isolated molecules, 298.15 K, ±3 kJ/mol)

reaction: heat of reaction (kJ/mol), ΔG (kJ/mol)
CCc1cccc2ccc(O)cc12 + ClCl (chlorine) = Oc1ccc2cccc(CCCl)c2c1 + Cl (hydrogen chloride): -122, -120
COC(=O)C1CCCC1N(C)C + ClCl (chlorine) = COC(=O)C1CCCC1(Cl)N(C)C + Cl (hydrogen chloride): -153, -151